Conformers of Oc1cccc(CCC(F)(F)F)c1, computed (gas phase, atoms numbered as in the SMILES, hydrogens last, from a machine-learned potential, ±0.1 kcal/mol):

conformer: shape | ΔE (kcal/mol)
1: H14-O1-C2-C3 0°; C5-C6-C7-C8 91°; C6-C7-C8-C9 -179°; C7-C8-C9-F10 -180° | 0.00
2: H14-O1-C2-C3 -180°; C5-C6-C7-C8 87°; C6-C7-C8-C9 180°; C7-C8-C9-F10 60° | 0.12
3: H14-O1-C2-C3 1°; C5-C6-C7-C8 106°; C6-C7-C8-C9 -72°; C7-C8-C9-F10 -173° | 1.29
4: H14-O1-C2-C3 -178°; C5-C6-C7-C8 76°; C6-C7-C8-C9 74°; C7-C8-C9-F10 -66° | 1.31